# Proton affinities, computed (gas phase, 298.15 K, ±1.9 kJ/mol)

## N=CCCCl

ion formed	atom	proton affinity (kJ/mol)
[NH2+]=CCCCl	N	901.5

## N=CCOC(F)(F)F

ion formed	atom	proton affinity (kJ/mol)
[NH2+]=CCOC(F)(F)F	N	880.4

## N=CCc1ccco1

ion formed	atom	proton affinity (kJ/mol)
[NH2+]=CCc1ccco1	N	927.2

## N=CCc1cccs1

ion formed	atom	proton affinity (kJ/mol)
[NH2+]=CCc1cccs1	N	928.5

## N=CCc1ccncc1

ion formed	atom	proton affinity (kJ/mol)
N=CCc1cc[nH+]cc1	N	956.4
[NH2+]=CCc1ccncc1	N	911.7

## C#CC(CC(F)F)=NO

ion formed	atom	proton affinity (kJ/mol)
C#CC(CC(F)F)=[NH+]O	N	846.0
C#CC(CC(F)F)=N[OH2+]	O	739.6

## C#CC(CC=C)=NO

ion formed	atom	proton affinity (kJ/mol)
C#CC(CC=C)=[NH+]O	N	873.7
C#CC(CC=C)=N[OH2+]	O	766.0

## C#CC(CF)=NO

ion formed	atom	proton affinity (kJ/mol)
C#CC(CF)=[NH+]O	N	840.7
C#CC(CF)=N[OH2+]	O	733.0

## C#CC(CN(C)C)=NO

ion formed	atom	proton affinity (kJ/mol)
C#CC(C[NH+](C)C)=NO	N	960.2
C#CC(CN(C)C)=[NH+]O	N	899.2

## C#CCCC(C)=NO

ion formed	atom	proton affinity (kJ/mol)
C#CCCC(C)=[NH+]O	N	884.7
C#CCCC(C)=N[OH2+]	O	812.7

## C=C(C)C(C)=NO

ion formed	atom	proton affinity (kJ/mol)
C=C(C)C(C)=[NH+]O	N	883.9
C=C(C)C(C)=N[OH2+]	O	770.2

## C=C(C)C(CC#N)=NO

ion formed	atom	proton affinity (kJ/mol)
C=C(C)C(CC#N)=[NH+]O	N	840.0
C=C(C)C(CC#[NH+])=NO	N	804.7
C=C(C)C(CC#N)=N[OH2+]	O	742.3